## Computed conformers of CC(C)[C@@H](CO)Cc1ccc(C#N)cc1 (gas phase, atoms numbered as in the SMILES, hydrogens last, ±0.1 kcal/mol)

conformer	shape	relative energy (kcal/mol)
1	C1-C2-C4-C5 173°; C2-C4-C5-O6 175°; C4-C5-O6-H26 72°; C2-C4-C7-C8 -64°; C4-C7-C8-C9 94°	0.00
2	C1-C2-C4-C5 157°; C2-C4-C5-O6 73°; C4-C5-O6-H26 179°; C2-C4-C7-C8 171°; C4-C7-C8-C9 -77°	0.02
3	C1-C2-C4-C5 61°; C2-C4-C5-O6 74°; C4-C5-O6-H26 177°; C2-C4-C7-C8 170°; C4-C7-C8-C9 101°	0.18
4	C1-C2-C4-C5 -38°; C2-C4-C5-O6 -174°; C4-C5-O6-H26 173°; C2-C4-C7-C8 -63°; C4-C7-C8-C9 96°	0.94
5	C1-C2-C4-C5 63°; C2-C4-C5-O6 74°; C4-C5-O6-H26 174°; C2-C4-C7-C8 60°; C4-C7-C8-C9 72°	0.96